## Bond strengths, calculated (gas phase, 298.15 K, ±3 kJ/mol)

### CC(O)OC(c1ncno1)N1CCC1SC1CCCCC1

bond  radicals formed                                           bond dissociation enthalpy (kJ/mol)
C-C   methyl radical, [CH3] + O[CH]OC(c1ncno1)N1CCC1SC1CCCCC1   381.9
C-O   C[CH]OC(c1ncno1)N1CCC1SC1CCCCC1 + hydroxyl radical, [OH]  416.0
C-O   C[CH]O + [O]C(c1ncno1)N1CCC1SC1CCCCC1                     394.9
C-O   CC([O])O + [CH](c1ncno1)N1CCC1SC1CCCCC1                   287.5
C-C   CC(O)O[CH]N1CCC1SC1CCCCC1 + [c]1ncno1                     446.9
C-N   CC(O)O[CH]c1ncno1 + C1CCC(SC2CC[N]2)CC1                   293.1
C-S   CC(O)OC(c1ncno1)N1[CH]CC1 + [S]C1CCCCC1                   307.6
C-S   CC(O)OC(c1ncno1)N1CCC1[S] + [CH]1CCCCC1                   311.4
C-H   [CH2]C(O)OC(c1ncno1)N1CCC1SC1CCCCC1 + hydrogen atom, [H]  436.5
C-H   C[C](O)OC(c1ncno1)N1CCC1SC1CCCCC1 + hydrogen atom, [H]    396.0
O-H   CC([O])OC(c1ncno1)N1CCC1SC1CCCCC1 + hydrogen atom, [H]    445.2
C-H   CC(O)O[C](c1ncno1)N1CCC1SC1CCCCC1 + hydrogen atom, [H]    347.0
C-H   CC(O)OC(c1n[c]no1)N1CCC1SC1CCCCC1 + hydrogen atom, [H]    498.6
C-H   CC(O)OC(c1ncno1)N1[CH]CC1SC1CCCCC1 + hydrogen atom, [H]   407.4
C-H   CC(O)OC(c1ncno1)N1C[CH]C1SC1CCCCC1 + hydrogen atom, [H]   428.8
C-H   CC(O)OC(c1ncno1)N1CC[C]1SC1CCCCC1 + hydrogen atom, [H]    379.8
C-H   CC(O)OC(c1ncno1)N1CCC1S[C]1CCCCC1 + hydrogen atom, [H]    389.5
C-H   CC(O)OC(c1ncno1)N1CCC1SC1[CH]CCCC1 + hydrogen atom, [H]   410.8
C-H   CC(O)OC(c1ncno1)N1CCC1SC1C[CH]CCC1 + hydrogen atom, [H]   415.9
C-H   CC(O)OC(c1ncno1)N1CCC1SC1CC[CH]CC1 + hydrogen atom, [H]   416.5

### CC(O)Oc1nc(F)nnc1C(C)(C)C

bond  radicals formed                                     bond dissociation enthalpy (kJ/mol)
C-C   methyl radical, [CH3] + CC(C)(C)c1nnc(F)nc1O[CH]O   389.5
C-O   C[CH]Oc1nc(F)nnc1C(C)(C)C + hydroxyl radical, [OH]  428.9
C-O   C[CH]O + CC(C)(C)c1nnc(F)nc1[O]                     347.3
C-O   CC([O])O + CC(C)(C)c1[c]nc(F)nn1                    439.8
C-F   CC(O)Oc1n[c]nnc1C(C)(C)C + fluorine atom, [F]       538.4
C-C   CC(O)Oc1[c]nnc(F)n1 + tert-butyl radical, C[C](C)C  417.4
C-C   C[C](C)c1nnc(F)nc1OC(C)O + methyl radical, [CH3]    321.6
C-H   [CH2]C(O)Oc1nc(F)nnc1C(C)(C)C + hydrogen atom, [H]  436.9
C-H   C[C](O)Oc1nc(F)nnc1C(C)(C)C + hydrogen atom, [H]    408.5
O-H   CC([O])Oc1nc(F)nnc1C(C)(C)C + hydrogen atom, [H]    456.1
C-H   [CH2]C(C)(C)c1nnc(F)nc1OC(C)O + hydrogen atom, [H]  427.5